Bonds broken and formed (calculated, gas phase, 298.15 K, bond dissociation enthalpies in kJ/mol, from a machine-learned potential, ±2 kJ/mol)

C=CC1CCN(C(N)=O)CC1 + F (hydrogen fluoride) -> NF + C=CC1CCN(C=O)CC1
Broken: N-C in C=CC1CCN(C(N)=O)CC1 392.8, F-H in F (hydrogen fluoride) 570.3
Formed: N-F in NF 291.8, C-H in C=CC1CCN(C=O)CC1 394.2
ΔH = 963.1 - 686.0 = 277.1 kJ/mol

C#CCCC(C)C(F)(F)F + [H][H] (hydrogen) -> C#CC (propyne) + CC(C)C(F)(F)F
Broken: C-C in C#CCCC(C)C(F)(F)F 332.0, H-H in [H][H] (hydrogen) 435.4
Formed: C-H in C#CC (propyne) 382.9, C-H in CC(C)C(F)(F)F 430.7
ΔH = 767.4 - 813.6 = -46.2 kJ/mol